Bond dissociation enthalpies (calculated, gas phase, 298.15 K, ±0.03 eV)

**COc1ccccc1CC(=O)c1cncc2ccccc12**

bond: radicals formed; bond dissociation enthalpy (eV)
C-H: COc1cc[c]cc1CC(=O)c1cncc2ccccc12 + hydrogen atom, [H]; 4.931
C-H: COc1ccccc1CC(=O)c1cncc2[c]cccc12 + hydrogen atom, [H]; 4.914
C-H: COc1ccccc1CC(=O)c1cncc2ccc[c]c12 + hydrogen atom, [H]; 4.911
C-H: COc1ccccc1CC(=O)c1cncc2c[c]ccc12 + hydrogen atom, [H]; 4.895
C-H: COc1c[c]ccc1CC(=O)c1cncc2ccccc12 + hydrogen atom, [H]; 4.889
C-H: COc1[c]cccc1CC(=O)c1cncc2ccccc12 + hydrogen atom, [H]; 4.888
C-H: COc1ccc[c]c1CC(=O)c1cncc2ccccc12 + hydrogen atom, [H]; 4.883
C-H: COc1ccccc1CC(=O)c1cncc2cc[c]cc12 + hydrogen atom, [H]; 4.873
C-H: COc1ccccc1CC(=O)c1[c]ncc2ccccc12 + hydrogen atom, [H]; 4.670
C-H: COc1ccccc1CC(=O)c1cn[c]c2ccccc12 + hydrogen atom, [H]; 4.603
C-O: methoxy radical, C[O] + O=C(Cc1[c]cccc1)c1cncc2ccccc12; 4.505
C-C: COc1[c]cccc1 + [CH2]C(=O)c1cncc2ccccc12; 4.275
C-H: [CH2]Oc1ccccc1CC(=O)c1cncc2ccccc12 + hydrogen atom, [H]; 4.255
C-C: COc1ccccc1C[C]=O + [c]1cncc2ccccc12; 4.241
C-H: COc1ccccc1[CH]C(=O)c1cncc2ccccc12 + hydrogen atom, [H]; 3.658
C-C: [CH2]c1ccccc1OC + O=[C]c1cncc2ccccc12; 3.109
C-O: methyl radical, [CH3] + [O]c1ccccc1CC(=O)c1cncc2ccccc12; 2.807

**COc1ccccc1NN**

C-H: COc1c[c]ccc1NN + hydrogen atom, [H]; 4.920
C-H: COc1cc[c]cc1NN + hydrogen atom, [H]; 4.911
C-H: COc1ccc[c]c1NN + hydrogen atom, [H]; 4.895
C-H: COc1[c]cccc1NN + hydrogen atom, [H]; 4.877
C-O: methoxy radical, C[O] + NNc1[c]cccc1; 4.417
C-H: [CH2]Oc1ccccc1NN + hydrogen atom, [H]; 4.240
C-N: COc1[c]cccc1 + [NH]N; 3.643
N-H: COc1ccccc1N[NH] + hydrogen atom, [H]; 3.439
N-H: COc1ccccc1[N]N + hydrogen atom, [H]; 3.400
C-O: methyl radical, [CH3] + NNc1ccccc1[O]; 2.400
N-N: COc1ccccc1[NH] + amino radical, [NH2]; 2.263